Reaction enthalpies from bond strengths, computed (gas phase, 298.15 K, bond dissociation enthalpies in kJ/mol, machine-learned potential, ±3 kJ/mol)

FC(F)(F)c1ccc(C=Cc2ccccc2)cc1 + OO → Oc1ccc(C(F)(F)F)cc1 + OC=Cc1ccccc1: ΔH -225 kJ/mol
  broken: C-C in FC(F)(F)c1ccc(C=Cc2ccccc2)cc1 492, O-O in OO 210
  formed: C-O in Oc1ccc(C(F)(F)F)cc1 470, C-O in OC=Cc1ccccc1 457

NC(=O)c1cc(C(=O)O)on1 + S → O=C(O)c1cc(S)no1 + NC=O: ΔH 45 kJ/mol
  broken: C-C in NC(=O)c1cc(C(=O)O)on1 445, S-H in S 380
  formed: C-S in O=C(O)c1cc(S)no1 387, C-H in NC=O 393